# Computed effects of one substituent (isolated molecules, 298.15 K, from a machine-learned potential, ±2 kJ/mol)

## Bond dissociation enthalpy

substituent: molecule | product | bond dissociation enthalpy (kJ/mol)
amino: CC(=O)OCC(C)CN | C[C](CN)COC(C)=O + [H] | 407
H: CC(=O)OCC(C)C | C[C](C)COC(C)=O + [H] | 408
dimethylamino: CC(=O)OCC(C)CN(C)C | C[C](COC(C)=O)CN(C)C + [H] | 409
acetoxy: CC(=O)OCC(C)COC(C)=O | C[C](COC(C)=O)COC(C)=O + [H] | 411
nitro: CC(=O)OCC(C)C[N+](=O)[O-] | C[C](COC(C)=O)C[N+](=O)[O-] + [H] | 412

chloromethyl: CC(Br)CCCCl | C[C](Br)CCCCl + [H] | 406
amino: CC(Br)CCN | C[C](Br)CCN + [H] | 407
mercapto: CC(Br)CCS | C[C](Br)CCS + [H] | 408
methylthio: CSCCC(C)Br | CSCC[C](C)Br + [H] | 410
chloro: CC(Br)CCCl | C[C](Br)CCCl + [H] | 411

## Deprotonation enthalpy

substituent: molecule | product | deprotonation enthalpy (kJ/mol)
methylsulfinyl: CN(C)CC(=O)S(C)=O | CN(C)[CH-]C(=O)S(C)=O | 1439
bromo: CN(C)CC(=O)Br | CN(C)[CH-]C(=O)Br | 1446
chloromethyl: CN(C)CC(=O)CCl | CN(C)[CH-]C(=O)CCl | 1489
carboxymethyl: CN(C)CC(=O)CC(=O)O | CN(C)[CH-]C(=O)CC(=O)O | 1501
vinyl: C=CC(=O)CN(C)C | C=CC(=O)[CH-]N(C)C | 1502